Tautomeric equilibria (calculated, gas phase, 298.15 K, ±0.3 to 0.7 kcal/mol):

tautomer A: tautomer B; ΔH (A to B) (kcal/mol); ΔG (A to B) (kcal/mol); B at equilibrium (%)
CC(N=O)=C(O)O: CC(N=O)C(=O)O; -6.1; -7.0; >99
CC(=NO)C(=O)O: CC(N=O)C(=O)O; 19.5; 18.9; <1
C(Nc1ccc2ccnnc2n1)=C1CCCC1: C(=Nc1ccc2ccnnc2n1)C1CCCC1; 3.9; 3.6; <1
C(N=c1ccc2ccnnc2[nH]1)=C1CCCC1: C(=Nc1ccc2ccnnc2n1)C1CCCC1; 0.4; 0.2; 43
C(N=c1ccc2ccn[nH]c-2n1)=C1CCCC1: C(=Nc1ccc2ccnnc2n1)C1CCCC1; -3.4; -3.6; >99
C=C(O)OC=CC: CC=COC(C)=O; -25.7; -26.3; >99